Loss of hydrogen from the alcohol by substituent (calculated, gas phase, 298.15 K, from a machine-learned potential, ±3 kJ/mol):

| substituent | molecule | product | reaction enthalpy (kJ/mol) |
| --- | --- | --- | --- |
| hydroxy | CC#CCC(=O)C(O)O | CC#CCC(=O)C(=O)O + [H][H] | 25.2 |
| fluoro | CC#CCC(=O)C(O)F | CC#CCC(=O)C(=O)F + [H][H] | 65.2 |
| 4-methylphenyl | CC#CCC(=O)C(O)c1ccc(C)cc1 | CC#CCC(=O)C(=O)c1ccc(C)cc1 + [H][H] | 80.2 |
| phenyl | CC#CCC(=O)C(O)c1ccccc1 | CC#CCC(=O)C(=O)c1ccccc1 + [H][H] | 82.3 |
| ethynyl | C#CC(O)C(=O)CC#CC | C#CC(=O)C(=O)CC#CC + [H][H] | 92.7 |
| H | CC#CCC(=O)CO | CC#CCC(=O)C=O + [H][H] | 103.8 |
| nitro | CC#CCC(=O)C(O)[N+](=O)[O-] | CC#CCC(=O)C(=O)[N+](=O)[O-] + [H][H] | 114.6 |